Bond dissociation enthalpies (calculated, isolated molecules, 298.15 K, ±2 kJ/mol):

O=C(O)N1CCOC(Cc2ccccc2)C1

bond	radicals formed	bond dissociation enthalpy (kJ/mol)
C-O	O=[C]N1CCOC(Cc2ccccc2)C1 + [OH] (hydroxyl radical)	452.0
C-N	O=[C]O + c1ccc(CC2C[N]CCO2)cc1	405.9
C-C	O=C(O)N1C[CH]OCC1 + [CH2]c1ccccc1 (benzyl radical)	326.2
C-C	[CH2]C1CN(C(=O)O)CCO1 + [c]1ccccc1 (phenyl radical)	436.4
O-H	[O]C(=O)N1CCOC(Cc2ccccc2)C1 + [H] (hydrogen atom)	453.3
C-H	O=C(O)N1[CH]COC(Cc2ccccc2)C1 + [H] (hydrogen atom)	396.4
C-H	O=C(O)N1C[CH]OC(Cc2ccccc2)C1 + [H] (hydrogen atom)	409.4
C-H	O=C(O)N1CCO[C](Cc2ccccc2)C1 + [H] (hydrogen atom)	403.3
C-H	O=C(O)N1CCOC([CH]c2ccccc2)C1 + [H] (hydrogen atom)	377.6
C-H	O=C(O)N1CCOC(Cc2[c]cccc2)C1 + [H] (hydrogen atom)	471.2
C-H	O=C(O)N1CCOC(Cc2c[c]ccc2)C1 + [H] (hydrogen atom)	471.3
C-H	O=C(O)N1CCOC(Cc2cc[c]cc2)C1 + [H] (hydrogen atom)	474.2
C-H	O=C(O)N1[CH]C(Cc2ccccc2)OCC1 + [H] (hydrogen atom)	397.7

O=C(O)N1CCOC(Cl)C1

bond	radicals formed	bond dissociation enthalpy (kJ/mol)
C-O	O=[C]N1CCOC(Cl)C1 + [OH] (hydroxyl radical)	454.3
C-N	O=[C]O + ClC1C[N]CCO1	407.4
C-Cl	O=C(O)N1C[CH]OCC1 + [Cl] (chlorine atom)	354.5
O-H	[O]C(=O)N1CCOC(Cl)C1 + [H] (hydrogen atom)	456.8
C-H	O=C(O)N1[CH]COC(Cl)C1 + [H] (hydrogen atom)	398.7
C-H	O=C(O)N1C[CH]OC(Cl)C1 + [H] (hydrogen atom)	420.5
C-H	O=C(O)N1CCO[C](Cl)C1 + [H] (hydrogen atom)	407.9
C-H	O=C(O)N1[CH]C(Cl)OCC1 + [H] (hydrogen atom)	384.3

O=C(O)N1CCOCC1

bond	radicals formed	bond dissociation enthalpy (kJ/mol)
C-O	O=[C]N1CCOCC1 + [OH] (hydroxyl radical)	452.3
C-N	O=[C]O + C1COCC[N]1	404.1
O-H	[O]C(=O)N1CCOCC1 + [H] (hydrogen atom)	453.7
C-H	O=C(O)N1[CH]COCC1 + [H] (hydrogen atom)	395.6
C-H	O=C(O)N1C[CH]OCC1 + [H] (hydrogen atom)	407.1